# Calculated isomers (isolated molecules, 298.15 K, from a machine-learned potential, ±0.6 kcal/mol)

## C9H8N2O3

isomer: enthalpy above the lowest of these (kcal/mol)
- CC(=O)Oc1cc(-c2ccco2)[nH]n1: 11.5
- NC(=O)c1cccc(/C=C/[N+](=O)[O-])c1: 48.5
- COc1cc2cccc([N+](=O)[O-])c2[nH]1: 54.0
- O=[N+]([O-])c1cccc2cc(CO)[nH]c12: 47.3
- O=C(O)Cc1cc(-c2ccco2)[nH]n1: 0.7
- O=C(O)Cc1cc(-c2ccco2)n[nH]1: 0.0
- COc1cccc2cc([N+](=O)[O-])[nH]c12: 59.0
- O=[N+]([O-])c1cc2cccc(CO)c2[nH]1: 50.6

## C11H22N4O2S

- CS(=O)(=O)[C@H]1CN[C@H](/N=N/[C@H]2CCCCNC2)C1: 40.0
- CSC[C@](C)(CO)[C@](C)(N)[C@@H](CO)c1nc[nH]n1: 8.5
- NS(=O)(=O)[C@H]1N[C@H]2CCC[C@H]2N[C@H]2CCCN[C@H]12: 0.0

## C4H6F3NO2S

- FC(F)(F)O[C@]1(S)NCCO1: 13.9
- CSN[C@H](C(=O)O)C(F)(F)F: 2.9
- N[C@H](S)C(=O)OCC(F)(F)F: 0.0

## C8H11BrN2

- NCCNc1cccc(Br)c1: 5.8
- CC(C)(C)c1ccc(Br)nn1: 23.7
- CC(C)(C)c1cnc(Br)nc1: 4.1
- NCc1cccc(NCBr)c1: 3.2
- CC(C)(C)c1ccnc(Br)n1: 0.0
- CCc1cnc(NC)c(Br)c1: 0.7